## Calculated bond dissociation enthalpies of FC(F)(F)C1CCN(Cl)C1 (gas phase, 298.15 K, some bonds left out, from a machine-learned potential, ±2 kJ/mol)

{"bond": "C-F", "radicals_formed": "fluorine atom, [F] + F[C](F)C1CCN(Cl)C1", "bond_dissociation_enthalpy_kj_per_mol": 535.5}
{"bond": "C-H", "radicals_formed": "FC(F)(F)[C]1CCN(Cl)C1 + hydrogen atom, [H]", "bond_dissociation_enthalpy_kj_per_mol": 417.0}
{"bond": "C-H", "radicals_formed": "FC(F)(F)C1[CH]CN(Cl)C1 + hydrogen atom, [H]", "bond_dissociation_enthalpy_kj_per_mol": 416.0}
{"bond": "C-C", "radicals_formed": "F[C](F)F + ClN1C[CH]CC1", "bond_dissociation_enthalpy_kj_per_mol": 413.0}
{"bond": "Cl-N", "radicals_formed": "FC(F)(F)C1CC[N]C1 + chlorine atom, [Cl]", "bond_dissociation_enthalpy_kj_per_mol": 233.2}